Electron affinities of radicals, calculated (isolated molecules, 298.15 K, machine-learned potential, ±0.5 kcal/mol)

radical: anion; electron affinity (kcal/mol)
[C]#CCC[N+]#[C-]: [C-]#CCC[N+]#[C-]; 77.8
Cc1c[nH]c(C[NH])n1: Cc1c[nH]c(C[NH-])n1; 31.7
[CH2]C(=O)NCC=[N+]=[N-]: [CH2-]C(=O)NCC=[N+]=[N-]; 41.9
CC(=O)[N]CC=[N+]=[N-]: CC(=O)[N-]CC=[N+]=[N-]; 67.1
COC([O])CCN: COC([O-])CCN; 57.7